**Bond dissociation enthalpy by substituent, calculated (gas phase, 298.15 K, ±2 kJ/mol)**

substituent,molecule,product,bond dissociation enthalpy (kJ/mol)
cyclopropyl,CS(=O)CCCC1CC1,CS(=O)C[CH]CC1CC1 + [H],409
H,CCCS(C)=O,C[CH]CS(C)=O + [H],407
acetyl,CC(=O)CCCS(C)=O,CC(=O)C[CH]CS(C)=O + [H],409
methoxy,COCCCS(C)=O,COC[CH]CS(C)=O + [H],414
4-methoxyphenyl,COc1ccc(CCCS(C)=O)cc1,COc1ccc(C[CH]CS(C)=O)cc1 + [H],406
phenyl,CS(=O)CCCc1ccccc1,CS(=O)C[CH]Cc1ccccc1 + [H],406
4-aminophenyl,CS(=O)CCCc1ccc(N)cc1,CS(=O)C[CH]Cc1ccc(N)cc1 + [H],406
cyano,CS(=O)CCCC#N,CS(=O)C[CH]CC#N + [H],412

substituent,molecule,product,bond dissociation enthalpy (kJ/mol)
formyl,O=CCC(=O)NCBr,[NH]C(=O)CC=O + [CH2]Br,410
acetoxy,CC(=O)OCC(=O)NCBr,CC(=O)OCC([NH])=O + [CH2]Br,406
fluoromethyl,O=C(CCF)NCBr,[NH]C(=O)CCF + [CH2]Br,405
hydroxy,O=C(CO)NCBr,[NH]C(=O)CO + [CH2]Br,403
amino,NCC(=O)NCBr,[NH]C(=O)CN + [CH2]Br,409
vinyl,C=CCC(=O)NCBr,C=CCC([NH])=O + [CH2]Br,399
nitroamino,O=C(CN[N+](=O)[O-])NCBr,[NH]C(=O)CN[N+](=O)[O-] + [CH2]Br,400
carbamoyl,NC(=O)CC(=O)NCBr,[NH]C(=O)CC(N)=O + [CH2]Br,411

substituent,molecule,product,bond dissociation enthalpy (kJ/mol)
chloro,O=C(O)c1cscc1Cl,O=C(O)c1[c]scc1Cl + [H],497
carbamoyl,NC(=O)c1cscc1C(=O)O,NC(=O)c1cs[c]c1C(=O)O + [H],494
bromo,O=C(O)c1cscc1Br,O=C(O)c1[c]scc1Br + [H],497
H,O=C(O)c1ccsc1,O=C(O)c1[c]scc1 + [H],498
phenyl,O=C(O)c1cscc1-c1ccccc1,O=C(O)c1[c]scc1-c1ccccc1 + [H],496
hydroxymethyl,O=C(O)c1cscc1CO,O=C(O)c1[c]scc1CO + [H],497
ethynyl,C#Cc1cscc1C(=O)O,C#Cc1cs[c]c1C(=O)O + [H],498
methoxycarbonyl,COC(=O)c1cscc1C(=O)O,COC(=O)c1cs[c]c1C(=O)O + [H],503